Geometry of CC(=O)N[C@@](O)(NC[C@H](C)OC(=O)c1nnsn1)c1ccccn1, C13H16N6O4S, computed (gas phase, Å, at the energy minimum)

40
CC(=O)N[C@@](O)(NC[C@H](C)OC(=O)c1nnsn1)c1ccccn1
O 0.0715 1.0398 2.1418
C -2.2668 -1.6121 -0.1244
C 2.9647 2.0556 -1.3738
C -1.0705 4.6486 0.0337
H 4.7220 0.3692 0.9623
C -3.5225 -2.2102 0.4663
H 0.2535 -0.7795 0.1403
H -2.4380 -1.2537 -1.1383
H -3.3215 -2.5982 1.4639
O 0.1048 3.6870 1.8753
S 1.4148 -6.0705 -1.7741
C 4.0743 1.5040 -0.7470
N -0.4367 -0.0392 0.1312
H -0.2490 5.1370 -0.4888
H 3.0736 2.6063 -2.2990
N 1.9693 -4.9373 -0.6966
H -4.2918 -1.4426 0.5418
N 1.7216 1.9531 -0.8970
C 3.8847 0.8106 0.4407
H 0.2277 1.9445 2.4666
H -2.3847 0.3105 0.7763
O -1.2249 -2.6246 -0.1980
C 2.5993 0.6997 0.9516
H 2.3968 0.1850 1.8783
C -0.0646 -4.3308 -1.2629
H -0.9382 2.2174 -0.6724
N 1.0467 -4.0500 -0.5140
O -2.1145 -3.4647 -2.0976
H 5.0567 1.6211 -1.1799
H -3.8976 -3.0131 -0.1632
C -1.2639 -3.4336 -1.2512
H -1.8088 4.3247 -0.6958
N -0.7011 2.2634 0.3052
C 0.1136 1.1350 0.7460
N -0.0315 -5.4095 -2.0204
C 1.5539 1.2875 0.2462
H -1.5338 -0.8838 1.7521
C -0.4992 3.5043 0.8242
C -1.6769 -0.5169 0.7325
H -1.5132 5.3661 0.7181

Rotational constants (GHz): 0.332, 0.122, 0.098